# Tautomeric equilibria (calculated, gas phase, 298.15 K, ±1.2 to 3 kJ/mol)

tautomer A,tautomer B,ΔH (A to B) (kJ/mol),ΔG (A to B) (kJ/mol)
C=C(O)COC(=O)C(N)Br,CC(=O)COC(=O)C(N)Br,-45.3,-50.0
CC(O)=COC(O)=C(N)Br,CC(=O)COC(=O)C(N)Br,-165.2,-165.2
CC(O)=COC(O)C(=N)Br,CC(=O)COC(=O)C(N)Br,-115.6,-117.9
CC(=O)COC(O)C(=N)Br,CC(=O)COC(=O)C(N)Br,-87.3,-87.2
COC=C(O)N(C)COC,COCC(=O)N(C)COC,-85.3,-85.8
NC(S)=CCF,NC(=S)CCF,-62.8,-61.6
N=C(S)CCF,NC(=S)CCF,-39.4,-36.2
[O-][N+](O)=CN=C(O)OCS,O=C(NC[N+](=O)[O-])OCS,-95.4,-98.4
O=C(NC=[N+]([O-])O)OCS,O=C(NC[N+](=O)[O-])OCS,-58.0,-57.2
O=[N+]([O-])CN=C(O)OCS,O=C(NC[N+](=O)[O-])OCS,-80.0,-83.6
O=[N+]([O-])CC(O)=CO[N+](=O)[O-],O=C(CO[N+](=O)[O-])C[N+](=O)[O-],-28.2,-26.0
O=[N+]([O-])OCC(O)=C=[N+]([O-])O,O=C(CO[N+](=O)[O-])C[N+](=O)[O-],-189.4,-186.6
O=[N+]([O-])C=C(O)CO[N+](=O)[O-],O=C(CO[N+](=O)[O-])C[N+](=O)[O-],-0.7,-2.5
O=[N+]([O-])OC=C(O)C=[N+]([O-])O,O=C(CO[N+](=O)[O-])C[N+](=O)[O-],-55.2,-54.9
C=C(O)Nc1cccc(NC(O)=CN)c1,CC(=O)Nc1cccc(NC(=O)CN)c1,-203.2,-203.8
CC(=O)Nc1cccc(N=C(O)CN)c1,CC(=O)Nc1cccc(NC(=O)CN)c1,-56.6,-58.0
CC(=O)Nc1cccc(NC(O)C=N)c1,CC(=O)Nc1cccc(NC(=O)CN)c1,-95.2,-95.6
C=C(O)Nc1cccc(N=C(O)CN)c1,CC(=O)Nc1cccc(NC(=O)CN)c1,-158.7,-158.8